Relaxed molecules, calculated positions (Å). Atoms in no particular order

atom x y z
C1 0.050 0.467 4.033
H2 1.324 -1.262 5.805
C3 1.041 1.014 -5.057
C4 -0.070 0.080 -0.876
H5 0.549 -0.640 7.266
H6 1.825 1.699 -5.341
C7 0.774 0.723 -3.728
H8 -1.163 -1.133 0.546
H9 -1.294 -1.297 -1.856
C10 0.005 0.275 1.580
H11 0.710 1.096 1.495
C12 0.853 -0.388 6.252
H13 0.759 1.288 3.947
C14 -0.344 0.064 5.417
C15 -0.566 -0.504 -1.985
C16 0.279 0.401 -6.038
C17 -0.983 -0.769 -4.396
H18 1.374 1.194 -2.962
C19 -0.393 -0.120 2.912
C20 -0.455 -0.315 0.457
H21 0.644 0.892 -0.956
F22 0.538 0.679 -7.327
H23 1.603 0.401 6.311
H24 -1.098 -0.943 2.990
H25 -1.084 -0.737 5.363
H26 -1.770 -1.464 -4.139
C27 -0.244 -0.170 -3.371
C28 -0.732 -0.489 -5.734
H29 -1.303 -0.949 -6.527
H30 -0.826 0.909 5.916

Bonds of each atom but hydrogen, with their lengths:
C1: H13 1.088, C14 1.494, C19 1.341
C3: H6 1.079, C7 1.386, C16 1.385
C4: C15 1.348, C20 1.443, H21 1.084
C7: C3 1.386, H18 1.081, C27 1.400
C10: H11 1.085, C19 1.445, C20 1.349
C12: H2 1.089, H5 1.088, C14 1.528, H23 1.090
C14: C1 1.494, C12 1.528, H25 1.092, H30 1.093
C15: C4 1.348, H9 1.084, C27 1.462
C16: C3 1.385, F22 1.344, C28 1.381
C17: H26 1.081, C27 1.398, C28 1.390
C19: C1 1.341, C10 1.445, H24 1.086
C20: C4 1.443, H8 1.085, C10 1.349
F22: C16 1.344
C27: C7 1.400, C15 1.462, C17 1.398
C28: C16 1.381, C17 1.390, H29 1.080

Double bonds: C1=C19, C4=C15, C10=C20
Aromatic bonds: C3:C7, C3:C16, C7:C27, C16:C28, C17:C27, C17:C28

SMILES: CC/C=C/C=C/C=C/c1ccc(F)cc1

Atoms in the order of the SMILES: C12, C14, C1, C19, C10, C20, C4, C15, C27, C7, C3, C16, F22, C28, C17

---

atom x y z
O1 -3.317 3.005 0.443
O2 3.758 -2.652 0.729
O3 2.178 -3.275 2.075
C4 -0.483 -0.688 0.347
N5 2.612 -2.601 1.153
H6 1.618 0.603 -1.978
H7 -2.402 2.489 -1.716
C8 0.381 -1.586 0.953
C9 -0.043 0.124 -0.702
H10 -1.502 -0.619 0.690
C11 -1.888 1.879 -0.989
C12 -0.910 1.066 -1.423
H13 3.184 -0.976 -0.864
C14 -2.305 2.110 0.408
C15 1.277 -0.003 -1.150
H16 -0.701 1.124 -2.486
H17 -3.532 3.132 1.375
C18 2.160 -0.881 -0.541
C19 1.691 -1.658 0.506
H20 0.058 -2.222 1.761
O21 -1.839 1.628 1.409

Bonds of each atom but hydrogen, with their lengths:
O1: C14 1.351, H17 0.965
O2: N5 1.223
O3: N5 1.222
C4: C8 1.386, C9 1.398, H10 1.077
N5: O2 1.223, O3 1.222, C19 1.468
C8: C4 1.386, C19 1.386, H20 1.078
C9: C4 1.398, C12 1.469, C15 1.400
C11: H7 1.079, C12 1.344, C14 1.476
C12: C9 1.469, C11 1.344, H16 1.085
C14: O1 1.351, C11 1.476, O21 1.205
C15: H6 1.081, C9 1.400, C18 1.386
C18: H13 1.078, C15 1.386, C19 1.386
C19: N5 1.468, C8 1.386, C18 1.386
O21: C14 1.205

Double bonds: O2=N5, C11=C12, C14=O21
Aromatic bonds: C4:C8, C4:C9, C8:C19, C9:C15, C15:C18, C18:C19

SMILES: O=C(O)/C=C\c1ccc([N+](=O)[O-])cc1

Atoms in the order of the SMILES: O21, C14, O1, C11, C12, C9, C15, C18, C19, N5, O2, O3, C8, C4

---

atom x y z
C1 -0.256 -0.547 0.772
O2 0.946 0.165 0.576
C3 -1.188 0.291 1.615
O4 2.045 -1.878 -0.718
C5 -1.222 1.781 1.427
H6 0.432 1.220 2.782
H7 1.596 -0.496 0.278
C8 -0.641 1.185 2.683
C9 -0.397 -1.298 -1.682
H10 -2.134 -0.191 1.824
C11 1.791 -0.118 -2.671
H12 -0.047 -1.482 1.306
C13 -0.943 -0.896 -0.532
H14 -0.520 2.197 0.721
H15 -2.024 -0.798 -0.530
S16 1.300 -1.712 -2.000
H17 -1.206 1.278 3.598
H18 1.189 0.093 -3.553
H19 -2.178 2.278 1.490
H20 -1.020 -1.503 -2.545
H21 2.841 -0.202 -2.942
H22 1.638 0.634 -1.900

Bonds of each atom but hydrogen, with their lengths:
C1: O2 1.411, C3 1.510, H12 1.097, C13 1.515
O2: C1 1.411, H7 0.974
C3: C1 1.510, C5 1.502, C8 1.496, H10 1.082
O4: S16 1.492
C5: C3 1.502, C8 1.507, H14 1.079, H19 1.079
C8: C3 1.496, C5 1.507, H6 1.078, H17 1.079
C9: C13 1.335, S16 1.775, H20 1.084
C11: S16 1.798, H18 1.089, H21 1.088, H22 1.088
C13: C1 1.515, C9 1.335, H15 1.085
S16: O4 1.492, C9 1.775, C11 1.798

Double bonds: O4=S16, C9=C13

SMILES: C[S@@](=O)/C=C\[C@@H](O)C1CC1

Atoms in the order of the SMILES: C11, S16, O4, C9, C13, C1, O2, C3, C5, C8

---

atom x y z
H1 1.617 2.467 -1.242
H2 -0.803 1.398 -3.002
C3 -1.223 1.711 0.259
H4 -1.657 -0.051 -2.464
H5 2.059 1.582 0.219
C6 1.658 1.474 -0.790
H7 -0.799 1.971 1.229
Cl8 1.769 -1.843 3.060
C9 0.303 -2.391 2.198
H10 2.362 0.875 -1.368
O11 -1.162 -1.634 0.388
C12 -0.686 0.444 -2.485
Si13 -0.036 0.693 -0.756
H14 -0.006 -0.174 -3.073
C15 -0.289 -1.247 1.439
H16 -0.643 -0.418 2.044
C17 0.114 -0.996 0.050
H18 0.831 -1.713 -0.345
H19 -1.466 2.642 -0.256
H20 0.592 -3.187 1.519
H21 -0.381 -2.775 2.949
H22 -2.154 1.168 0.426

Bonds of each atom but hydrogen, with their lengths:
C3: H7 1.090, Si13 1.864, H19 1.091, H22 1.091
C6: H1 1.092, H5 1.091, H10 1.090, Si13 1.866
Cl8: C9 1.787
C9: Cl8 1.787, C15 1.495, H20 1.085, H21 1.086
O11: C15 1.420, C17 1.466
C12: H2 1.091, H4 1.090, Si13 1.864, H14 1.091
Si13: C3 1.864, C6 1.866, C12 1.864, C17 1.877
C15: C9 1.495, O11 1.420, H16 1.086, C17 1.468
C17: O11 1.466, Si13 1.877, C15 1.468, H18 1.088

SMILES: C[Si](C)(C)[C@@H]1O[C@H]1CCl

Atoms in the order of the SMILES: C6, Si13, C3, C12, C17, O11, C15, C9, Cl8